# Computed electron affinities of radicals (gas phase, 298.15 K, machine-learned potential, ±0.5 kcal/mol)

{"radical": "C1CNC2CCC2C[N]1", "anion": "C1CNC2CCC2C[N-]1", "electron_affinity_kcal_per_mol": 21.7}
{"radical": "C1CNCC2CCC2[N]1", "anion": "C1CNCC2CCC2[N-]1", "electron_affinity_kcal_per_mol": 22.3}
{"radical": "[NH]CCSCC1CC1", "anion": "[NH-]CCSCC1CC1", "electron_affinity_kcal_per_mol": 23.8}
{"radical": "N#Cc1cccc(C(=O)CC[NH])c1", "anion": "N#Cc1cccc(C(=O)CC[NH-])c1", "electron_affinity_kcal_per_mol": 36.9}
{"radical": "O=S1(=O)[CH]CC=C1c1ccc(C(F)(F)F)cc1", "anion": "O=S1(=O)[CH-]CC=C1c1ccc(C(F)(F)F)cc1", "electron_affinity_kcal_per_mol": 50.4}
{"radical": "[CH2]S(=O)(=O)c1ccc2c(C(C)(C)C)c[nH]c2c1", "anion": "[CH2-]S(=O)(=O)c1ccc2c(C(C)(C)C)c[nH]c2c1", "electron_affinity_kcal_per_mol": 51.9}
{"radical": "COC([NH])(C#N)CCF", "anion": "COC([NH-])(C#N)CCF", "electron_affinity_kcal_per_mol": 54.8}
{"radical": "O=C[C](O)C(=O)OCO", "anion": "O=C[C-](O)C(=O)OCO", "electron_affinity_kcal_per_mol": 59.5}
{"radical": "N#Cc1cccc(C(=O)[CH]CN)c1", "anion": "N#Cc1cccc(C(=O)[CH-]CN)c1", "electron_affinity_kcal_per_mol": 60.3}
{"radical": "[CH2]S(=O)(=O)c1nc(C(N)=O)cs1", "anion": "[CH2-]S(=O)(=O)c1nc(C(N)=O)cs1", "electron_affinity_kcal_per_mol": 68.3}
{"radical": "[O]C(C=O)C(=O)OCO", "anion": "O=CC([O-])C(=O)OCO", "electron_affinity_kcal_per_mol": 69.6}
{"radical": "CC(C)(C)C1=C[N]c2cc(S(C)(=O)=O)ccc21", "anion": "CC(C)(C)c1c[n-]c2cc(S(C)(=O)=O)ccc12", "electron_affinity_kcal_per_mol": 69.7}
{"radical": "[C]#CCN=CCN(C)C", "anion": "[C-]#CCN=CCN(C)C", "electron_affinity_kcal_per_mol": 71.2}
{"radical": "CS(=O)(=O)c1nc(C([NH])=O)cs1", "anion": "CS(=O)(=O)c1nc(C([NH-])=O)cs1", "electron_affinity_kcal_per_mol": 80.1}